Conformers (computed, isolated molecules, atoms numbered as in the SMILES, hydrogens last, from a machine-learned potential, ±0.4 kJ/mol):

CC#C/C=C\C=C/C(F)(F)F

conformer,shape,energy above the lowest (kJ/mol)
1,C4-C5-C6-C7 -180°; C6-C7-C8-F9 -121°,0.00
2,C4-C5-C6-C7 57°; C6-C7-C8-F9 130°,19.77

18
CC#C/C=C\C=C/C(F)(F)F conformer 1, 0.00 kJ/mol
C -1.33 -3.16 2.21
C -1.42 -2.02 1.29
C -1.50 -1.09 0.53
C -1.65 0.00 -0.37
C -0.65 0.81 -0.78
C 0.71 0.63 -0.34
C 1.81 1.33 -0.66
C 1.92 2.51 -1.57
F 2.78 2.25 -2.57
F 0.78 2.90 -2.12
F 2.42 3.57 -0.91
H -0.33 -3.24 2.63
H -2.04 -3.04 3.03
H -1.56 -4.09 1.69
H -2.66 0.19 -0.73
H -0.89 1.60 -1.47
H 0.86 -0.20 0.35
H 2.76 1.05 -0.23

18
CC#C/C=C\C=C/C(F)(F)F conformer 2, 19.77 kJ/mol
C 1.45 -2.56 0.90
C 1.49 -1.19 0.40
C 1.47 -0.05 0.01
C 1.45 1.30 -0.43
C 0.41 1.89 -1.06
C -0.84 1.23 -1.44
C -1.74 0.56 -0.70
C -1.77 0.39 0.78
F -2.99 0.71 1.23
F -0.90 1.14 1.45
F -1.56 -0.89 1.13
H 1.65 -3.27 0.09
H 2.20 -2.71 1.67
H 0.47 -2.78 1.31
H 2.34 1.89 -0.27
H 0.53 2.90 -1.40
H -1.08 1.30 -2.50
H -2.60 0.12 -1.18

COC(=O)c1cc(S)cc(CN)c1

conformer,shape,energy above the lowest (kJ/mol)
1,C1-O2-C3-O4 0°; O2-C3-C5-C6 -2°; C6-C7-S8-H18 -174°; C9-C10-C11-N12 -41°; C10-C11-N12-H22 174°,0.00
2,C1-O2-C3-O4 0°; O2-C3-C5-C6 1°; C6-C7-S8-H18 -1°; C9-C10-C11-N12 38°; C10-C11-N12-H22 -175°,0.36
3,C1-O2-C3-O4 0°; O2-C3-C5-C6 180°; C6-C7-S8-H18 -180°; C9-C10-C11-N12 -38°; C10-C11-N12-H22 175°,0.69
4,C1-O2-C3-O4 0°; O2-C3-C5-C6 180°; C6-C7-S8-H18 -1°; C9-C10-C11-N12 89°; C10-C11-N12-H22 -58°,1.42
5,C1-O2-C3-O4 0°; O2-C3-C5-C6 -180°; C6-C7-S8-H18 -179°; C9-C10-C11-N12 92°; C10-C11-N12-H22 -58°,2.59

Cc1ccc(F)c(CNc2c[nH]nc2NN)c1

conformer,shape,energy above the lowest (kJ/mol)
1,C5-C7-C8-N9 73°; C7-C8-N9-C10 58°; C8-N9-C10-C11 -105°; N13-C14-N15-N16 -19°; C14-N15-N16-H29 88°,0.00
2,C5-C7-C8-N9 166°; C7-C8-N9-C10 -79°; C8-N9-C10-C11 19°; N13-C14-N15-N16 -132°; C14-N15-N16-H29 83°,4.50
3,C5-C7-C8-N9 71°; C7-C8-N9-C10 174°; C8-N9-C10-C11 104°; N13-C14-N15-N16 18°; C14-N15-N16-H29 -86°,6.96
4,C5-C7-C8-N9 70°; C7-C8-N9-C10 174°; C8-N9-C10-C11 103°; N13-C14-N15-N16 18°; C14-N15-N16-H29 -88°,7.00
5,C5-C7-C8-N9 121°; C7-C8-N9-C10 -179°; C8-N9-C10-C11 -5°; N13-C14-N15-N16 -14°; C14-N15-N16-H29 -26°,7.82

C[C@@H](Cc1nnsn1)N(C)[C@H](C)N(O)[Si](C)(C)C

conformer,shape,energy above the lowest (kJ/mol)
1,C1-C2-C3-C4 -61°; C2-C3-C4-N5 -64°; C1-C2-N9-C10 -48°; C2-N9-C11-C12 -169°; N9-C11-N13-O14 74°,0.00
2,C1-C2-C3-C4 178°; C2-C3-C4-N5 -116°; C1-C2-N9-C10 -64°; C2-N9-C11-C12 -95°; N9-C11-N13-O14 -61°; hydrogen bond O14-H···N9 2.09 Å,0.30
3,C1-C2-C3-C4 -54°; C2-C3-C4-N5 -62°; C1-C2-N9-C10 -39°; C2-N9-C11-C12 70°; N9-C11-N13-O14 90°,3.61
4,C1-C2-C3-C4 -70°; C2-C3-C4-N5 116°; C1-C2-N9-C10 33°; C2-N9-C11-C12 -84°; N9-C11-N13-O14 -63°; hydrogen bond O14-H···N9 2.17 Å,6.99
5,C1-C2-C3-C4 -69°; C2-C3-C4-N5 109°; C1-C2-N9-C10 41°; C2-N9-C11-C12 -72°; N9-C11-N13-O14 83°,8.39

C[C@H](Cc1nnsn1)N(C)[C@H](C)N(O)[Si](C)(C)C

conformer,shape,energy above the lowest (kJ/mol)
1,C1-C2-C3-C4 70°; C2-C3-C4-N5 -105°; C1-C2-N9-C10 75°; C2-N9-C11-C12 -170°; N9-C11-N13-O14 73°,0.00
2,C1-C2-C3-C4 -65°; C2-C3-C4-N5 -98°; C1-C2-N9-C10 50°; C2-N9-C11-C12 57°; N9-C11-N13-O14 -70°; hydrogen bond O14-H···N5 1.96 Å,2.10
3,C1-C2-C3-C4 176°; C2-C3-C4-N5 -18°; C1-C2-N9-C10 -73°; C2-N9-C11-C12 -139°; N9-C11-N13-O14 60°,3.57
4,C1-C2-C3-C4 -81°; C2-C3-C4-N5 84°; C1-C2-N9-C10 24°; C2-N9-C11-C12 58°; N9-C11-N13-O14 -65°; hydrogen bond O14-H···N9 2.22 Å,5.93

CCC(=N)Cc1ccco1

conformer,shape,energy above the lowest (kJ/mol)
1,C1-C2-C3-N4 -120°; C2-C3-C5-C6 48°; C3-C5-C6-C7 -120°,0.00
2,C1-C2-C3-N4 118°; C2-C3-C5-C6 -53°; C3-C5-C6-C7 -87°,0.04
3,C1-C2-C3-N4 87°; C2-C3-C5-C6 52°; C3-C5-C6-C7 92°,0.76
4,C1-C2-C3-N4 86°; C2-C3-C5-C6 51°; C3-C5-C6-C7 -107°,1.08
5,C1-C2-C3-N4 -115°; C2-C3-C5-C6 52°; C3-C5-C6-C7 85°,2.72